Calculated bond dissociation enthalpies (gas phase, 298.15 K, from a machine-learned potential, ±0.5 kcal/mol)

**CC(=O)NCC(=O)c1cccc(N)c1**

bond	radicals formed	bond dissociation enthalpy (kcal/mol)
C-H	CC(=O)NCC(=O)c1cc[c]c(N)c1 + hydrogen atom, [H]	113.3
C-H	CC(=O)NCC(=O)c1[c]ccc(N)c1 + hydrogen atom, [H]	113.3
C-H	CC(=O)NCC(=O)c1[c]c(N)ccc1 + hydrogen atom, [H]	113.1
C-H	CC(=O)NCC(=O)c1c[c]cc(N)c1 + hydrogen atom, [H]	112.9
N-H	CC(=O)[N]CC(=O)c1cccc(N)c1 + hydrogen atom, [H]	110.9
C-N	CC(=O)NCC(=O)c1c[c]ccc1 + amino radical, [NH2]	104.9
C-C	CC(=O)NC[C]=O + Nc1c[c]ccc1	101.4
C-H	[CH2]C(=O)NCC(=O)c1cccc(N)c1 + hydrogen atom, [H]	98.4
C-N	acetyl radical, C[C]=O + [NH]CC(=O)c1cccc(N)c1	97.7
N-H	CC(=O)NCC(=O)c1cccc([NH])c1 + hydrogen atom, [H]	92.5
C-N	CC([NH])=O + [CH2]C(=O)c1cccc(N)c1	91.8
C-C	methyl radical, [CH3] + Nc1cccc(C(=O)CN[C]=O)c1	89.0
C-H	CC(=O)N[CH]C(=O)c1cccc(N)c1 + hydrogen atom, [H]	81.1
C-C	[CH2]NC(C)=O + Nc1cccc([C]=O)c1	79.6

**OCOc1nn[nH]n1**

bond	radicals formed	bond dissociation enthalpy (kcal/mol)
C-O	[O]CO + [c]1nn[nH]n1	111.8
O-H	[O]COc1nn[nH]n1 + hydrogen atom, [H]	108.0
N-H	OCOC1=N[N]N=N1 + hydrogen atom, [H]	102.6
C-O	hydroxyl radical, [OH] + [CH2]Oc1nn[nH]n1	101.7
C-H	O[CH]Oc1nn[nH]n1 + hydrogen atom, [H]	98.2
C-O	[CH2]O + [O]c1nn[nH]n1	77.1

**C=CCC#CCC1CC1**

bond	radicals formed	bond dissociation enthalpy (kcal/mol)
C-C	[C]#CCC=C + [CH2]C1CC1	122.1
C-H	[CH]=CCC#CCC1CC1 + hydrogen atom, [H]	111.8
C-C	allyl radical, [CH2]C=C + [C]#CCC1CC1	110.0
C-H	C=[C]CC#CCC1CC1 + hydrogen atom, [H]	108.9
C-H	C=CCC#CCC1[CH]C1 + hydrogen atom, [H]	108.8
C-H	C=CCC#CC[C]1CC1 + hydrogen atom, [H]	107.0
C-C	vinyl radical, [CH]=C + [CH2]C#CCC1CC1	89.2
C-C	[CH2]C#CCC=C + [CH]1CC1	87.6
C-H	C=CCC#C[CH]C1CC1 + hydrogen atom, [H]	86.1
C-H	C=C[CH]C#CCC1CC1 + hydrogen atom, [H]	78.3

**CSN1CCC(CN)C1**

bond	radicals formed	bond dissociation enthalpy (kcal/mol)
N-H	CSN1CCC(C[NH])C1 + hydrogen atom, [H]	99.8
C-H	CSN1C[CH]C(CN)C1 + hydrogen atom, [H]	97.9
C-H	CSN1CC[C](CN)C1 + hydrogen atom, [H]	97.1
C-H	[CH2]SN1CCC(CN)C1 + hydrogen atom, [H]	94.0
C-H	CSN1CCC([CH]N)C1 + hydrogen atom, [H]	92.4
C-H	CSN1[CH]CC(CN)C1 + hydrogen atom, [H]	91.0
C-H	CSN1[CH]C(CN)CC1 + hydrogen atom, [H]	90.8
C-N	[CH2]C1CCN(SC)C1 + amino radical, [NH2]	85.7
C-C	CSN1C[CH]CC1 + [CH2]N	80.0
N-S	C[S] + NCC1CC[N]C1	59.0
C-S	methyl radical, [CH3] + NCC1CCN([S])C1	55.8

**C=CC1CC(=O)N(C2CC2)C1**

bond	radicals formed	bond dissociation enthalpy (kcal/mol)
C-H	[CH]=CC1CC(=O)N(C2CC2)C1 + hydrogen atom, [H]	111.4
C-H	C=CC1CC(=O)N(C2[CH]C2)C1 + hydrogen atom, [H]	109.6
C-H	C=[C]C1CC(=O)N(C2CC2)C1 + hydrogen atom, [H]	108.4
C-N	C=CC1C[N]C(=O)C1 + [CH]1CC1	102.8
C-H	C=CC1CC(=O)N([C]2CC2)C1 + hydrogen atom, [H]	101.3
C-C	vinyl radical, [CH]=C + O=C1C[CH]CN1C1CC1	99.0
C-H	C=CC1[CH]C(=O)N(C2CC2)C1 + hydrogen atom, [H]	95.7
C-H	C=CC1[CH]N(C2CC2)C(=O)C1 + hydrogen atom, [H]	93.2
C-H	C=C[C]1CC(=O)N(C2CC2)C1 + hydrogen atom, [H]	83.2

**CN(C)C1CC(Cl)CO1**

bond	radicals formed	bond dissociation enthalpy (kcal/mol)
C-H	CN(C)C1[CH]C(Cl)CO1 + hydrogen atom, [H]	97.3
C-H	CN(C)C1C[C](Cl)CO1 + hydrogen atom, [H]	96.4
C-H	[CH2]N(C)C1CC(Cl)CO1 + hydrogen atom, [H]	94.0
C-H	CN(C)[C]1CC(Cl)CO1 + hydrogen atom, [H]	92.9
C-H	CN(C)C1CC(Cl)[CH]O1 + hydrogen atom, [H]	90.3
C-Cl	CN(C)C1C[CH]CO1 + chlorine atom, [Cl]	82.9
C-N	methyl radical, [CH3] + C[N]C1CC(Cl)CO1	80.5
C-N	C[N]C + ClC1C[CH]OC1	79.9

**C=CCCCOC=O**

bond	radicals formed	bond dissociation enthalpy (kcal/mol)
C-H	[CH]=CCCCOC=O + hydrogen atom, [H]	111.3
C-H	C=[C]CCCOC=O + hydrogen atom, [H]	107.7
C-C	vinyl radical, [CH]=C + [CH2]CCOC=O	100.8
C-H	C=CC[CH]COC=O + hydrogen atom, [H]	100.2
C-O	C=CCCC[O] + formyl radical, [CH]=O	100.1
C-H	C=CCCCO[C]=O + hydrogen atom, [H]	98.7
C-H	C=CCC[CH]OC=O + hydrogen atom, [H]	98.6
C-O	[CH2]CCC=C + [O]C=O	92.6
C-C	[CH2]CC=C + [CH2]OC=O	90.3
C-H	C=C[CH]CCOC=O + hydrogen atom, [H]	85.9
C-C	allyl radical, [CH2]C=C + [CH2]COC=O	76.0

**N#CC1CC(C#N)C(=O)O1**

bond	radicals formed	bond dissociation enthalpy (kcal/mol)
C-C	[C]#N + N#CC1C[CH]OC1=O	111.5
C-C	N#CC1C[CH]C(=O)O1 + [C]#N	109.0
C-H	N#CC1[CH]C(C#N)C(=O)O1 + hydrogen atom, [H]	102.5
C-H	N#C[C]1CC(C#N)C(=O)O1 + hydrogen atom, [H]	89.8
C-H	N#C[C]1CC(C#N)OC1=O + hydrogen atom, [H]	89.1